Computed bond strengths of 2-acetylthiophene (CC(=O)c1cccs1) (isolated molecules, 298.15 K, ±1.9 kJ/mol)

| bond | radicals formed | bond dissociation enthalpy (kJ/mol) |
| --- | --- | --- |
| C-C | methyl radical ([CH3]) + O=[C]c1cccs1 | 355.9 |
| C-H | [CH2]C(=O)c1cccs1 + hydrogen atom ([H]) | 404.7 |
| C-C | acetyl radical (C[C]=O) + [c]1cccs1 | 435.7 |
| C-H | CC(=O)c1[c]ccs1 + hydrogen atom ([H]) | 482.1 |
| C-H | CC(=O)c1c[c]cs1 + hydrogen atom ([H]) | 483.7 |
| C-H | CC(=O)c1cc[c]s1 + hydrogen atom ([H]) | 490.9 |